Conformers, computed (gas phase, atoms numbered as in the SMILES, hydrogens last, ±0.1 kcal/mol)

CCBCSC

| conformer | shape | energy above the lowest (kcal/mol) |
| --- | --- | --- |
| 1 | C1-C2-B3-C4 -179°; C2-B3-C4-S5 0°; B3-C4-S5-C6 -179° | 0.00 |
| 2 | C1-C2-B3-C4 -2°; C2-B3-C4-S5 180°; B3-C4-S5-C6 -180° | 0.50 |

O=C(O[C@@H](F)Oc1csnn1)c1cc(F)n(/C=N\O)n1

| conformer | shape | energy above the lowest (kcal/mol) |
| --- | --- | --- |
| 1 | O1-C2-O3-C4 -9°; C2-O3-C4-F5 98°; O3-C4-O6-C7 70°; C4-O6-C7-C8 -172°; O1-C2-C12-C13 -2°; hydrogen bond O19-H···N20 1.80 Å | 0.00 |
| 2 | O1-C2-O3-C4 1°; C2-O3-C4-F5 160°; O3-C4-O6-C7 162°; C4-O6-C7-C8 -178°; O1-C2-C12-C13 -1°; hydrogen bond O19-H···N20 1.80 Å | 0.87 |
| 3 | O1-C2-O3-C4 0°; C2-O3-C4-F5 161°; O3-C4-O6-C7 158°; C4-O6-C7-C8 -173°; O1-C2-C12-C13 179°; hydrogen bond O19-H···N20 1.80 Å | 1.21 |
| 4 | O1-C2-O3-C4 -3°; C2-O3-C4-F5 88°; O3-C4-O6-C7 -52°; C4-O6-C7-C8 -91°; O1-C2-C12-C13 174°; hydrogen bond O19-H···N20 1.81 Å | 1.39 |

CC(=O)C(=O)C[Si](C)(C)C

| conformer | shape | energy above the lowest (kcal/mol) |
| --- | --- | --- |
| 1 | C1-C2-C4-O5 3°; C2-C4-C6-Si7 92°; C4-C6-Si7-C8 69° | 0.00 |
| 2 | C1-C2-C4-O5 0°; C2-C4-C6-Si7 180°; C4-C6-Si7-C8 -180° | 3.18 |

O=C(Nc1cc(C(F)F)co1)N[C@@H]1CSC[C@@H]2CCC[C@@H]21

| conformer | shape | energy above the lowest (kcal/mol) |
| --- | --- | --- |
| 1 | O1-C2-N3-C4 168°; C2-N3-C4-C5 87°; C5-C6-C7-F8 56°; O1-C2-N12-C13 12°; C2-N12-C13-C14 -150° | 0.00 |
| 2 | O1-C2-N3-C4 -2°; C2-N3-C4-C5 7°; C5-C6-C7-F8 61°; O1-C2-N12-C13 -10°; C2-N12-C13-C14 -76° | 0.82 |
| 3 | O1-C2-N3-C4 0°; C2-N3-C4-C5 -3°; C5-C6-C7-F8 -59°; O1-C2-N12-C13 11°; C2-N12-C13-C14 -158° | 2.36 |
| 4 | O1-C2-N3-C4 4°; C2-N3-C4-C5 -5°; C5-C6-C7-F8 178°; O1-C2-N12-C13 10°; C2-N12-C13-C14 -157° | 2.41 |

O=C(Nc1cc(C(F)F)co1)N[C@@H]1CSC[C@@H]2CCC[C@H]21

| conformer | shape | energy above the lowest (kcal/mol) |
| --- | --- | --- |
| 1 | O1-C2-N3-C4 -160°; C2-N3-C4-C5 -90°; C5-C6-C7-F8 178°; O1-C2-N12-C13 9°; C2-N12-C13-C14 -134°; N12 on C13 equatorial; C18 on C17 equatorial; C20 on C21 equatorial | 0.00 |
| 2 | O1-C2-N3-C4 -169°; C2-N3-C4-C5 -67°; C5-C6-C7-F8 -52°; O1-C2-N12-C13 2°; C2-N12-C13-C14 -76°; N12 on C13 equatorial; C18 on C17 equatorial; C20 on C21 equatorial | 0.17 |
| 3 | O1-C2-N3-C4 -158°; C2-N3-C4-C5 117°; C5-C6-C7-F8 -55°; O1-C2-N12-C13 3°; C2-N12-C13-C14 -130°; N12 on C13 equatorial; C18 on C17 equatorial; C20 on C21 equatorial | 0.53 |
| 4 | O1-C2-N3-C4 3°; C2-N3-C4-C5 -4°; C5-C6-C7-F8 178°; O1-C2-N12-C13 7°; C2-N12-C13-C14 -78°; N12 on C13 equatorial; C18 on C17 equatorial; C20 on C21 equatorial | 0.61 |
| 5 | O1-C2-N3-C4 3°; C2-N3-C4-C5 -6°; C5-C6-C7-F8 -60°; O1-C2-N12-C13 11°; C2-N12-C13-C14 -143°; N12 on C13 equatorial; C18 on C17 equatorial; C20 on C21 equatorial | 0.71 |

COCOC(=O)COC

| conformer | shape | energy above the lowest (kcal/mol) |
| --- | --- | --- |
| 1 | C1-O2-C3-O4 -71°; O2-C3-O4-C5 180°; C3-O4-C5-O6 0°; O4-C5-C7-O8 177°; C5-C7-O8-C9 75° | 0.00 |
| 2 | C1-O2-C3-O4 71°; O2-C3-O4-C5 178°; C3-O4-C5-O6 0°; O4-C5-C7-O8 178°; C5-C7-O8-C9 75° | 0.07 |
| 3 | C1-O2-C3-O4 -75°; O2-C3-O4-C5 102°; C3-O4-C5-O6 1°; O4-C5-C7-O8 14°; C5-C7-O8-C9 72° | 0.22 |
| 4 | C1-O2-C3-O4 69°; O2-C3-O4-C5 92°; C3-O4-C5-O6 8°; O4-C5-C7-O8 37°; C5-C7-O8-C9 68° | 0.31 |
| 5 | C1-O2-C3-O4 69°; O2-C3-O4-C5 177°; C3-O4-C5-O6 -1°; O4-C5-C7-O8 9°; C5-C7-O8-C9 76° | 0.46 |